**Bonds broken and formed, computed (isolated molecules, 298.15 K, bond dissociation enthalpies in kcal/mol, from a machine-learned potential, ±0.6 kcal/mol)**

NCc1nc2ccc(CO)cc2[nH]1 + ClCl → NCc1nc2ccc(CO)c(Cl)c2[nH]1 + Cl
Broken: C-H in NCc1nc2ccc(CO)cc2[nH]1 113.5, Cl-Cl in ClCl 57.8
Formed: C-Cl in NCc1nc2ccc(CO)c(Cl)c2[nH]1 98.3, H-Cl in Cl 103.0
ΔH = 171.3 - 201.3 = -30.0 kcal/mol